Enthalpies of isomers, computed (isolated molecules, 298.15 K, ±0.008 eV):

**C3H5NO3**

isomer	ΔH relative to the lowest isomer listed (eV)
C/[N+]([O-])=C\C(=O)O	0.173
C/[N+]([O-])=C/C(=O)O	0.000

**C4H10ClNOS**

isomer	ΔH relative to the lowest isomer listed (eV)
C[S@@](=O)[C@@H](N)CCCl	0.072
C[S@@](=O)[C@H](N)CCCl	0.000

**C12H15NO3**

isomer	ΔH relative to the lowest isomer listed (eV)
CC(C)CC(=O)O/N=C/Oc1ccccc1	0.040
CC(C)CC(=O)O/N=C\Oc1ccccc1	0.000